# Conformers of C#CN(F)C(=O)O, calculated (isolated molecules, atoms numbered as in the SMILES, hydrogens last, ±0.4 kJ/mol)

conformer,shape,ΔE (kJ/mol)
1,C2-N3-C5-O6 -149°; N3-C5-O7-H9 175°,0.0
2,C2-N3-C5-O6 36°; N3-C5-O7-H9 7°,1.8
3,C2-N3-C5-O6 0°; N3-C5-O7-H9 -180°,2.3
4,C2-N3-C5-O6 148°; N3-C5-O7-H9 8°,11.7